Isomers of C12H17N3O2S2, calculated (isolated molecules, 298.15 K, ±0.013 eV):

isomer: relative enthalpy (eV)
OCC[C@@H]1CSC[C@@]2(OCc3cnncn3)[C@H]1[C@@H]2S: 0.881
OCC[C@@H]1CSC[C@@]2(OCc3cnncn3)[C@@H]1[C@@H]2S: 0.000